**Calculated electron affinities of radicals (gas phase, 298.15 K, ±2 kJ/mol)**

radical	anion	electron affinity (kJ/mol)
[NH]Cc1nc(N)co1	[NH-]Cc1nc(N)co1	103.0
CC(C)[C](N)C(=O)OCCN	CC(C)[C-](N)C(=O)OCCN	107.0
CC(=O)OCC#CC[NH]	CC(=O)OCC#CC[NH-]	109.0
CC(C)C(N)C(=O)OCC[NH]	CC(C)C(N)C(=O)OCC[NH-]	118.2
CC(C)C([NH])C(=O)OCCN	CC(C)C([NH-])C(=O)OCCN	129.7
[NH]c1coc(CN)n1	[NH-]c1coc(CN)n1	131.3
COC(=O)[CH]N(C)C=CS	COC(=O)[CH-]N(C)C=CS	161.6
COC(=O)CN(C)C=C[S]	COC(=O)CN(C)C=C[S-]	169.1
[CH2]C(=O)OCC#CCN	[CH2-]C(=O)OCC#CCN	186.0
CC(=O)N[CH]C(=O)NC[N+](=O)[O-]	CC(=O)N[CH-]C(=O)NC[N+](=O)[O-]	195.1
CC(=O)O[CH]C(=O)c1cccc(C(C)(C)C)c1	CC(=O)O[CH-]C(=O)c1cccc(C(C)(C)C)c1	207.2
O=C(O)[CH]c1cccc(OO)c1	O=C(O)[CH-]c1cccc(OO)c1	216.6
[CH2]C(=O)OCC(=O)c1cccc(C(C)(C)C)c1	[CH2-]C(=O)OCC(=O)c1cccc(C(C)(C)C)c1	226.8
[O]Oc1cccc(CC(=O)O)c1	O=C(O)Cc1cccc(O[O-])c1	227.7
[CH2]C(=O)NCC(=O)NC[N+](=O)[O-]	[CH2-]C(=O)NCC(=O)NC[N+](=O)[O-]	234.6
C=CCSC=CC([O])=O	C=CCSC=CC(=O)[O-]	337.7
CC(=O)[N]CC(=O)NC[N+](=O)[O-]	CC(=O)[N-]CC(=O)NC[N+](=O)[O-]	352.5
[O]C(=O)Cc1cccc(OO)c1	O=C([O-])Cc1cccc(OO)c1	356.1
[NH]C(=O)N[N+](=O)[O-]	[NH-]C(=O)N[N+](=O)[O-]	357.4
CC(=O)NCC(=O)[N]C[N+](=O)[O-]	CC(=O)NCC(=O)[N-]C[N+](=O)[O-]	384.6